# Acidities (calculated, gas phase, 298.15 K, ±0.5 kcal/mol)

## C#CC1CC(C(C)C)C(=O)O1

ion formed: atom, deprotonation enthalpy (kcal/mol)
C#CC1C[C-](C(C)C)C(=O)O1: C, 363.2
[C-]#CC1CC(C(C)C)C(=O)O1: C, 365.7

## C#CC1CC(C(C)C)OC1=O

C#C[C-]1CC(C(C)C)OC1=O: C, 349.4
[C-]#CC1CC(C(C)C)OC1=O: C, 369.4

## C#CC1CC(C(F)(F)F)C(=O)O1

C#CC1C[C-](C(F)(F)F)C(=O)O1: C, 345.1
[C-]#CC1CC(C(F)(F)F)C(=O)O1: C, 359.0

## C#CC1CC(C(F)(F)F)OC1=O

C#C[C-]1CC(C(F)(F)F)OC1=O: C, 340.4
[C-]#CC1CC(C(F)(F)F)OC1=O: C, 362.9

## C#CC1CC(C)C(=O)O1

C#CC1C[C-](C)C(=O)O1: C, 364.6
[C-]#CC1CC(C)C(=O)O1: C, 365.7

## C#CC1CC(C)OC1=O

C#C[C-]1CC(C)OC1=O: C, 350.3
[C-]#CC1CC(C)OC1=O: C, 369.4